# Reaction thermochemistry (calculated, gas phase, 298.15 K, ±0.6 to 1.2 kcal/mol)

| reaction | ΔH (kcal/mol) | ΔG (kcal/mol) |
| --- | --- | --- |
| CCOc1ccccc1C(C)C + ClCl = CC(Cl)Oc1ccccc1C(C)C + Cl | -33.2 | -31.9 |
| CCOc1ccccc1CC(N)=O + O[N+](=O)[O-] = CCOc1ccc([N+](=O)[O-])cc1CC(N)=O + O | -30.7 | -29.2 |
| CCOc1cccnc1 + ClCl = CCOc1cncc(Cl)c1 + Cl | -28.8 | -28.3 |
| CCOc1ccco1 + O[N+](=O)[O-] = CCOc1cc([N+](=O)[O-])co1 + O | -28.1 | -26.9 |
| CCOc1cccs1 + ClCl = CCOc1cc(Cl)cs1 + Cl | -28.2 | -27.8 |
| CCOc1ccnc(C(C)C)c1OC + O[N+](=O)[O-] = CCOc1cc([N+](=O)[O-])nc(C(C)C)c1OC + O | -30.7 | -29.3 |
| CCOc1ccnc(CC(=O)c2cncc(N)c2C)c1S + ClCl = CCOc1c(Cl)cnc(CC(=O)c2cncc(N)c2C)c1S + Cl | -24.5 | -23.9 |
| CCOc1ccnc(CC(O)c2nncc3ccccc23)c1 + O[N+](=O)[O-] = CCOc1cc(CC(O)c2nncc3ccccc23)nc([N+](=O)[O-])c1 + O | -29.7 | -28.1 |
| CCOc1ccnc2c1CCCC2 + ClCl = CCOc1cc(Cl)nc2c1CCCC2 + Cl | -31.7 | -31.2 |
| CCOc1ccncn1 + ClCl = CCOc1cc(Cl)ncn1 + Cl | -30.5 | -30.0 |
| CCOc1ccnnn1 + ClCl = ClCCOc1ccnnn1 + Cl | -26.5 | -25.7 |